## Calculated bond dissociation enthalpy by substituent (isolated molecules, 298.15 K, ±1.8 kJ/mol)

substituent,molecule,product,bond dissociation enthalpy (kJ/mol)
dimethylphosphino,CP(C)CC(=O)CCO,CP(C)CC(=O)[CH]CO + [H],392.0
methoxymethyl,COCCC(=O)CCO,COCCC(=O)[CH]CO + [H],392.2
4-nitrophenyl,O=C(CCO)Cc1ccc([N+](=O)[O-])cc1,O=C([CH]CO)Cc1ccc([N+](=O)[O-])cc1 + [H],392.8
phenyl,O=C(CCO)Cc1ccccc1,O=C([CH]CO)Cc1ccccc1 + [H],393.2
silyl,O=C(C[SiH3])CCO,O=C([CH]CO)C[SiH3] + [H],393.8